Reaction thermochemistry (computed, isolated molecules, 298.15 K, machine-learned potential, ±0.6 kcal/mol)

reaction	type	ΔH (kcal/mol)
CS(=O)(=O)CC(N)O + ClCl (chlorine) → CS(=O)(=O)CC(N)(O)Cl + Cl (hydrogen chloride)	chlorination of a saturated carbon	-33.2
CS(=O)(=O)CC(N)O → CS(=O)(=O)CC(N)=O + [H][H] (hydrogen)	loss of hydrogen from the alcohol	2.3